## Calculated bonds broken and formed (isolated molecules, 298.15 K, bond dissociation enthalpies in kJ/mol, ±2 kJ/mol)

NC(=O)N1CCOC(S)C1 + hydrogen chloride, Cl → SC1CN(Cl)CCO1 + formamide, NC=O: ΔH 173.8 kJ/mol
  broken: N-C in NC(=O)N1CCOC(S)C1 372.6, Cl-H in hydrogen chloride, Cl 431.1
  formed: N-Cl in SC1CN(Cl)CCO1 237.3, C-H in formamide, NC=O 392.6

NC(=O)N1CCOCC1 + hydrogen peroxide, OO → water, O + NC(=O)N1CCOC(O)C1: ΔH -303.9 kJ/mol
  broken: H-C in NC(=O)N1CCOCC1 405.4, O-O in hydrogen peroxide, OO 209.5
  formed: H-O in water, O 496.4, C-O in NC(=O)N1CCOC(O)C1 422.4

NC1CN(N)CCO1 + chloromethane, CCl → methylamine, CN + NC1CN(Cl)CCO1: ΔH 20.5 kJ/mol
  broken: N-N in NC1CN(N)CCO1 267.6, C-Cl in chloromethane, CCl 349.7
  formed: N-C in methylamine, CN 352.4, N-Cl in NC1CN(Cl)CCO1 244.4